Molecules in contact (computed, isolated molecules, best geometry found, against the relaxed molecules far apart, from a machine-learned potential, ±0.1 kcal/mol)

pair: energy gained on contact (kcal/mol)
- C[SiH2]P(C)C with dimethyl ether, COC: 3.9
- Oc1cnc[nH]1 with dimethyl ether, COC: 9.9

25
C[SiH2]P(C)C and COC, energy gained on contact 3.9 kcal/mol
C -0.016 2.167 0.140
Si -1.043 1.318 1.446
P -0.390 -0.800 1.751
C -1.619 -1.264 3.053
C -1.201 -1.554 0.270
H 1.020 2.248 0.468
H -0.031 1.598 -0.790
H -0.391 3.172 -0.057
H -0.910 2.020 2.744
H -2.479 1.338 1.066
H -1.363 -0.770 3.989
H -2.640 -1.000 2.778
H -1.568 -2.341 3.216
H -0.681 -1.236 -0.634
H -2.254 -1.281 0.195
H -1.123 -2.639 0.342
C 2.222 -0.483 -1.181
O 1.078 -0.345 -1.994
C 1.403 0.239 -3.234
H 1.904 -0.915 -0.235
H 2.959 -1.140 -1.652
H 2.688 0.489 -0.991
H 0.487 0.310 -3.813
H 2.128 -0.373 -3.780
H 1.823 1.241 -3.098

19
Oc1cnc[nH]1 and COC, energy gained on contact 9.9 kcal/mol
O 1.406 0.843 0.692
C 1.101 -0.407 1.073
C 0.355 -1.427 0.547
N 0.396 -2.520 1.397
C 1.150 -2.159 2.400
N 1.605 -0.876 2.253
H 0.818 1.083 -0.049
H -0.189 -1.445 -0.379
H 1.406 -2.766 3.250
H 2.194 -0.354 2.875
C -1.731 1.415 -0.596
O -0.448 1.412 -1.196
C -0.476 0.843 -2.491
H -1.626 1.864 0.387
H -2.429 2.003 -1.195
H -2.112 0.397 -0.489
H 0.539 0.860 -2.876
H -1.126 1.423 -3.148
H -0.835 -0.189 -2.455